# Vibrations, computed (gas phase, harmonic)

## C[C@@H]1CNCC[C@@H]1C(=O)O/C=N/O, C8H14N2O3

Vibrational wavenumbers, cm⁻¹: 32, 62, 71, 80, 129, 182, 194, 202, 254, 279, 327, 332, 372, 395, 404, 408, 472, 502, 600, 622, 679, 772, 790, 836, 889, 906, 913, 942, 948, 996, 1025, 1030, 1037, 1086, 1100, 1131, 1162, 1168, 1187, 1205, 1225, 1257, 1278, 1306, 1308, 1340, 1343, 1361, 1390, 1413, 1419, 1432, 1434, 1486, 1490, 1495, 1504, 1513, 1518, 1716, 1818, 2926, 2933, 3022, 3041, 3062, 3064, 3078, 3091, 3108, 3114, 3137, 3207, 3546, 3852
Zero-point energy: 6.196 eV
Entropy at 298.15 K (vibrations below 60 cm^-1 counted as 60): 477.9 J/(mol K)
Rotational constants (GHz): 1.962, 0.371, 0.343

## C[C@@H]1CNCC[C@@H]1C(=O)O/C=N\O, C8H14N2O3

Vibrational wavenumbers, cm⁻¹: 26, 59, 80, 81, 137, 187, 198, 206, 253, 289, 316, 336, 406, 410, 430, 480, 502, 573, 610, 667, 706, 782, 803, 844, 888, 893, 906, 916, 938, 970, 1015, 1025, 1030, 1086, 1099, 1122, 1156, 1162, 1179, 1188, 1224, 1258, 1302, 1308, 1325, 1340, 1344, 1361, 1390, 1400, 1414, 1419, 1434, 1486, 1490, 1495, 1504, 1513, 1518, 1730, 1821, 2928, 2932, 3020, 3041, 3064, 3064, 3079, 3091, 3108, 3113, 3138, 3257, 3544, 3843
Zero-point energy: 6.215 eV
Entropy at 298.15 K (vibrations below 60 cm^-1 counted as 60): 472.2 J/(mol K)
Rotational constants (GHz): 1.619, 0.433, 0.386

## C[C@@H]1CNCC[C@H]1C(=O)O/C=N/O, C8H14N2O3

Vibrational wavenumbers, cm⁻¹: 17, 66, 71, 78, 128, 179, 191, 216, 228, 277, 336, 341, 361, 386, 402, 411, 447, 465, 578, 606, 726, 761, 803, 810, 884, 908, 926, 940, 944, 995, 1005, 1022, 1044, 1087, 1118, 1134, 1148, 1177, 1192, 1202, 1208, 1277, 1278, 1318, 1322, 1330, 1366, 1373, 1378, 1404, 1413, 1416, 1432, 1483, 1490, 1497, 1501, 1505, 1512, 1715, 1813, 3010, 3026, 3030, 3030, 3033, 3049, 3083, 3084, 3096, 3105, 3117, 3208, 3511, 3852
Zero-point energy: 6.191 eV
Entropy at 298.15 K (vibrations below 60 cm^-1 counted as 60): 479.7 J/(mol K)
Rotational constants (GHz): 1.804, 0.361, 0.327

## C[C@@H]1CNCC[C@H]1C(=O)O/C=N\O, C8H14N2O3

Vibrational wavenumbers, cm⁻¹: 20, 55, 76, 95, 128, 184, 189, 220, 256, 276, 313, 340, 371, 416, 443, 447, 473, 575, 579, 674, 732, 769, 810, 825, 884, 887, 910, 931, 940, 959, 1005, 1013, 1032, 1086, 1117, 1121, 1149, 1162, 1179, 1201, 1205, 1278, 1311, 1318, 1326, 1331, 1364, 1373, 1378, 1400, 1403, 1414, 1417, 1482, 1490, 1497, 1501, 1505, 1513, 1729, 1817, 3010, 3024, 3028, 3030, 3032, 3044, 3083, 3086, 3096, 3103, 3123, 3258, 3511, 3843
Zero-point energy: 6.210 eV
Entropy at 298.15 K (vibrations below 60 cm^-1 counted as 60): 474.0 J/(mol K)
Rotational constants (GHz): 1.501, 0.415, 0.365

## C[C@@H]1CNCC[C@H]1[C@@H](CCC1CCCC1)S(C)(=O)=O, C15H29NO2S

Vibrational wavenumbers, cm⁻¹: 15, 23, 38, 47, 62, 83, 104, 123, 148, 158, 186, 195, 217, 223, 250, 257, 267, 295, 341, 356, 367, 372, 418, 434, 438, 456, 464, 496, 526, 563, 571, 621, 633, 682, 757, 774, 801, 811, 829, 849, 894, 896, 908, 911, 923, 938, 952, 963, 971, 980, 984, 990, 998, 1018, 1041, 1057, 1071, 1091, 1106, 1119, 1131, 1147, 1154, 1163, 1168, 1181, 1193, 1205, 1217, 1226, 1241, 1259, 1271, 1276, 1282, 1300, 1309, 1317, 1326, 1328, 1333, 1343, 1344, 1348, 1357, 1358, 1364, 1370, 1380, 1389, 1396, 1406, 1412, 1416, 1432, 1460, 1468, 1484, 1490, 1490, 1495, 1500, 1500, 1502, 1503, 1506, 1512, 1517, 1525, 2906, 2922, 2982, 3001, 3017, 3021, 3022, 3031, 3035, 3042, 3048, 3060, 3064, 3068, 3068, 3076, 3082, 3084, 3086, 3088, 3089, 3093, 3100, 3104, 3115, 3116, 3169, 3191, 3540
Zero-point energy: 11.814 eV
Entropy at 298.15 K (vibrations below 60 cm^-1 counted as 60): 610.9 J/(mol K)
Rotational constants (GHz): 0.424, 0.243, 0.193